## Computed conformers (isolated molecules, atoms numbered as in the SMILES, hydrogens last, machine-learned potential, ±0.004 eV)

### C=CO[C@H](/C=C\C#N)C(F)(F)F

conformer	shape	energy above the lowest (eV)
1	C1-C2-O3-C4 -1°; C2-O3-C4-C5 -82°; O3-C4-C5-C6 132°; O3-C4-C9-F10 -60°	0.000
2	C1-C2-O3-C4 -9°; C2-O3-C4-C5 -143°; O3-C4-C5-C6 134°; O3-C4-C9-F10 -177°	0.065
3	C1-C2-O3-C4 160°; C2-O3-C4-C5 -78°; O3-C4-C5-C6 116°; O3-C4-C9-F10 61°	0.066
4	C1-C2-O3-C4 -170°; C2-O3-C4-C5 -151°; O3-C4-C5-C6 132°; O3-C4-C9-F10 -59°	0.078

18
C=CO[C@H](/C=C\C#N)C(F)(F)F conformer 1, 0.000 eV
C -1.520 -1.780 0.324
C -2.074 -0.575 0.219
O -1.473 0.602 -0.125
C -0.092 0.556 -0.393
C 0.701 0.599 0.878
C 1.713 -0.221 1.173
C 2.135 -1.263 0.288
N 2.454 -2.121 -0.422
C 0.198 1.786 -1.245
F -0.506 1.768 -2.371
F -0.090 2.914 -0.595
F 1.493 1.816 -1.565
H -0.477 -1.991 0.151
H -2.161 -2.604 0.592
H -3.124 -0.400 0.401
H 0.169 -0.312 -1.004
H 0.407 1.360 1.588
H 2.248 -0.135 2.107

18
C=CO[C@H](/C=C\C#N)C(F)(F)F conformer 2, 0.065 eV
C -1.582 2.085 0.352
C -1.539 1.444 -0.811
O -0.928 0.255 -1.109
C -0.080 -0.320 -0.142
C 1.067 -0.941 -0.876
C 2.348 -0.791 -0.528
C 2.750 -0.009 0.601
N 3.073 0.628 1.513
C -0.844 -1.385 0.641
F -0.067 -1.892 1.600
F -1.227 -2.389 -0.150
F -1.934 -0.882 1.215
H -2.096 3.032 0.384
H -1.154 1.715 1.270
H -2.014 1.829 -1.700
H 0.278 0.421 0.575
H 0.812 -1.538 -1.740
H 3.136 -1.263 -1.095

18
C=CO[C@H](/C=C\C#N)C(F)(F)F conformer 3, 0.066 eV
C -0.867 -2.855 -0.540
C -0.125 -1.809 -0.202
O 0.015 -0.734 -1.043
C 0.433 0.448 -0.399
C -0.715 1.097 0.312
C -0.781 1.249 1.638
C 0.274 0.829 2.510
N 1.125 0.473 3.211
C 0.985 1.353 -1.491
F 0.059 1.648 -2.403
F 2.012 0.786 -2.112
F 1.407 2.499 -0.951
H -0.908 -3.706 0.119
H -1.416 -2.876 -1.469
H 0.438 -1.752 0.723
H 1.259 0.249 0.290
H -1.549 1.408 -0.302
H -1.647 1.690 2.108

18
C=CO[C@H](/C=C\C#N)C(F)(F)F conformer 4, 0.078 eV
C -0.944 2.761 -1.544
C -0.933 1.569 -0.964
O 0.206 1.076 -0.376
C 0.167 -0.277 0.003
C 1.072 -0.442 1.182
C 0.730 -1.081 2.304
C -0.558 -1.678 2.483
N -1.604 -2.155 2.629
C 0.634 -1.151 -1.161
F -0.134 -0.962 -2.232
F 0.565 -2.440 -0.825
F 1.892 -0.881 -1.506
H -1.865 3.132 -1.962
H -0.052 3.367 -1.604
H -1.806 0.932 -0.895
H -0.849 -0.599 0.246
H 2.055 -0.002 1.093
H 1.422 -1.169 3.128

### C=CO[C@H](/C=C/C#N)C(F)F

conformer	shape	energy above the lowest (eV)
1	C1-C2-O3-C4 8°; C2-O3-C4-C5 -85°; O3-C4-C5-C6 -3°; O3-C4-C9-F10 175°	0.000
2	C1-C2-O3-C4 -172°; C2-O3-C4-C5 -149°; O3-C4-C5-C6 4°; O3-C4-C9-F10 -65°	0.045
3	C1-C2-O3-C4 3°; C2-O3-C4-C5 -78°; O3-C4-C5-C6 146°; O3-C4-C9-F10 -64°	0.060
4	C1-C2-O3-C4 170°; C2-O3-C4-C5 -80°; O3-C4-C5-C6 -4°; O3-C4-C9-F10 68°	0.069
5	C1-C2-O3-C4 -154°; C2-O3-C4-C5 -157°; O3-C4-C5-C6 5°; O3-C4-C9-F10 -173°	0.087

18
C=CO[C@H](/C=C/C#N)C(F)F conformer 1, 0.000 eV
C 1.500 1.727 -0.838
C 1.321 0.564 -1.458
O 0.322 -0.344 -1.256
C -0.742 0.041 -0.419
C -0.469 -0.194 1.037
C 0.649 -0.772 1.480
C 0.879 -0.991 2.873
N 1.083 -1.171 3.999
C -1.928 -0.791 -0.881
F -2.979 -0.555 -0.056
F -2.293 -0.410 -2.123
H 0.858 2.093 -0.052
H 2.340 2.336 -1.130
H 1.992 0.203 -2.223
H -1.006 1.090 -0.589
H -1.240 0.117 1.729
H 1.427 -1.085 0.797
H -1.713 -1.858 -0.890

18
C=CO[C@H](/C=C/C#N)C(F)F conformer 2, 0.045 eV
C 2.807 -1.282 0.638
C 1.831 -0.405 0.829
O 0.704 -0.418 0.047
C -0.183 0.660 0.209
C -1.583 0.208 -0.060
C -1.893 -1.062 -0.331
C -3.243 -1.464 -0.576
N -4.331 -1.807 -0.775
C 0.211 1.778 -0.746
F 1.432 2.249 -0.402
F -0.669 2.802 -0.623
H 2.763 -2.012 -0.155
H 3.663 -1.264 1.292
H 1.850 0.348 1.606
H -0.122 1.073 1.223
H -2.351 0.969 -0.024
H -1.130 -1.826 -0.368
H 0.242 1.455 -1.785

18
C=CO[C@H](/C=C/C#N)C(F)F conformer 3, 0.060 eV
C 0.754 -1.423 1.876
C 1.529 -1.474 0.796
O 1.500 -0.657 -0.293
C 0.580 0.412 -0.266
C -0.812 -0.054 -0.566
C -1.895 0.498 -0.014
C -3.217 0.071 -0.351
N -4.296 -0.262 -0.610
C 1.080 1.375 -1.333
F 2.293 1.847 -0.977
F 0.235 2.431 -1.400
H -0.042 -0.709 2.012
H 0.924 -2.144 2.659
H 2.307 -2.213 0.676
H 0.624 0.941 0.691
H -0.907 -0.856 -1.288
H -1.815 1.299 0.708
H 1.158 0.917 -2.318

18
C=CO[C@H](/C=C/C#N)C(F)F conformer 4, 0.069 eV
C -0.608 2.187 -1.937
C -0.894 1.336 -0.960
O -0.492 0.027 -1.014
C -0.672 -0.700 0.178
C 0.405 -0.459 1.192
C 1.468 0.308 0.944
C 2.480 0.521 1.932
N 3.304 0.703 2.725
C -0.729 -2.164 -0.233
F 0.473 -2.579 -0.681
F -1.042 -2.906 0.859
H -0.966 3.201 -1.875
H -0.032 1.880 -2.797
H -1.465 1.611 -0.081
H -1.648 -0.470 0.622
H 0.288 -0.950 2.149
H 1.600 0.795 -0.011
H -1.470 -2.341 -1.010

### C=CO[C@H](/C=C/C#N)CC(=O)O

conformer	shape	energy above the lowest (eV)
1	C1-C2-O3-C4 1°; C2-O3-C4-C5 -159°; O3-C4-C5-C6 -1°; O3-C4-C9-C10 -169°; C4-C9-C10-O11 10°	0.000
2	C1-C2-O3-C4 9°; C2-O3-C4-C5 -83°; O3-C4-C5-C6 -6°; O3-C4-C9-C10 -69°; C4-C9-C10-O11 -29°	0.001
3	C1-C2-O3-C4 0°; C2-O3-C4-C5 -73°; O3-C4-C5-C6 150°; O3-C4-C9-C10 -167°; C4-C9-C10-O11 17°	0.008
4	C1-C2-O3-C4 163°; C2-O3-C4-C5 -85°; O3-C4-C5-C6 -3°; O3-C4-C9-C10 -70°; C4-C9-C10-O11 -25°	0.030
5	C1-C2-O3-C4 -155°; C2-O3-C4-C5 -160°; O3-C4-C5-C6 -1°; O3-C4-C9-C10 -171°; C4-C9-C10-O11 8°	0.053

### C=CO[C@H](/C=C\C#N)CN

conformer	shape	energy above the lowest (eV)
1	C1-C2-O3-C4 -1°; C2-O3-C4-C5 -76°; O3-C4-C5-C6 147°; O3-C4-C9-N10 -60°; C4-C9-N10-H19 -64°	0.000
2	C1-C2-O3-C4 -3°; C2-O3-C4-C5 -76°; O3-C4-C5-C6 135°; O3-C4-C9-N10 61°; C4-C9-N10-H19 175°	0.010
3	C1-C2-O3-C4 0°; C2-O3-C4-C5 -77°; O3-C4-C5-C6 140°; O3-C4-C9-N10 -62°; C4-C9-N10-H19 65°	0.031
4	C1-C2-O3-C4 -1°; C2-O3-C4-C5 -157°; O3-C4-C5-C6 146°; O3-C4-C9-N10 61°; C4-C9-N10-H19 175°	0.069
5	C1-C2-O3-C4 160°; C2-O3-C4-C5 -77°; O3-C4-C5-C6 119°; O3-C4-C9-N10 -63°; C4-C9-N10-H19 64°	0.084